# Acidities of [N-]=[N+]=CC1CCCC(C(N)=O)C1 (computed, gas phase, 298.15 K, ±0.5 kcal/mol)

ion formed: atom | deprotonation enthalpy (kcal/mol)
[N-]=[N+]=CC1CCCC(C([NH-])=O)C1: N | 355.3
[N-]=[N+]=CC1CCC[C-](C(N)=O)C1: C | 369.1